Computed effects of one substituent (isolated molecules)

Length of the C-C bond:

substituent: molecule; length of the C-C bond (Å)
- H: CCOC(C)=O (ethyl acetate); 1.500
- methylthio: CCOC(=O)CSC; 1.502
- tert-butyl: CCOC(=O)CC(C)(C)C; 1.503
- hydroxymethyl: CCOC(=O)CCO; 1.504
- bromo: CCOC(=O)CBr; 1.505
- mercapto: CCOC(=O)CS; 1.505
- aminomethyl: CCOC(=O)CCN; 1.505
- methyl: CCOC(=O)CC; 1.505
- carboxy: CCOC(=O)CC(=O)O; 1.505
- acetamido: CCOC(=O)CNC(C)=O; 1.506
- methoxycarbonyl: CCOC(=O)CC(=O)OC; 1.506
- cyclobutyl: CCOC(=O)CC1CCC1; 1.506
- isopropyl: CCOC(=O)CC(C)C; 1.506
- carbamoyl: CCOC(=O)CC(N)=O; 1.507
- formyl: CCOC(=O)CC=O; 1.507
- methylsulfonyl: CCOC(=O)CS(C)(=O)=O; 1.507
- benzyl: CCOC(=O)CCc1ccccc1; 1.507
- ethyl: CCCC(=O)OCC; 1.507
- cyclopropyl: CCOC(=O)CC1CC1; 1.508
- hydroxy: CCOC(=O)CO; 1.508
- phenyl: CCOC(=O)Cc1ccccc1; 1.509
- isopropenyl: C=C(C)CC(=O)OCC; 1.509
- vinyl: C=CCC(=O)OCC; 1.509
- acetyl: CCOC(=O)CC(C)=O; 1.510
- trifluoromethyl: CCOC(=O)CC(F)(F)F; 1.510
- fluoro: CCOC(=O)CF; 1.512
- sulfooxy: CCOC(=O)COS(=O)(=O)O; 1.513
- chloro: CCOC(=O)CCl; 1.514
- acetoxy: CCOC(=O)COC(C)=O; 1.514
- hydroperoxy: CCOC(=O)COO; 1.514
- peroxycarboxy: CCOC(=O)CC(=O)OO; 1.515
- nitro: CCOC(=O)C[N+](=O)[O-]; 1.516
- ethynyl: C#CCC(=O)OCC; 1.516
- amino: CCOC(=O)CN; 1.516
- methoxy: CCOC(=O)COC; 1.518
- cyano: CCOC(=O)CC#N; 1.518
- dimethylamino: CCOC(=O)CN(C)C; 1.522

Length of the C:C bond:

substituent: molecule; length of the C:C bond (Å)
- acetamido: CC(=O)Nc1nc(Cc2ccccc2)co1; 1.346
- dimethylamino: CN(C)c1nc(Cc2ccccc2)co1; 1.346
- amino: Nc1nc(Cc2ccccc2)co1; 1.347
- methoxy: COc1nc(Cc2ccccc2)co1; 1.347
- hydroxy: Oc1nc(Cc2ccccc2)co1; 1.347
- methylthio: CSc1nc(Cc2ccccc2)co1; 1.348
- mercapto: Sc1nc(Cc2ccccc2)co1; 1.348
- aminomethyl: NCc1nc(Cc2ccccc2)co1; 1.349
- fluoro: Fc1nc(Cc2ccccc2)co1; 1.349
- tert-butyl: CC(C)(C)c1nc(Cc2ccccc2)co1; 1.349
- methyl: Cc1nc(Cc2ccccc2)co1; 1.349
- bromo: Brc1nc(Cc2ccccc2)co1; 1.349
- hydroxymethyl: OCc1nc(Cc2ccccc2)co1; 1.349
- acetoxy: CC(=O)Oc1nc(Cc2ccccc2)co1; 1.350
- chloro: Clc1nc(Cc2ccccc2)co1; 1.350
- isopropyl: CC(C)c1nc(Cc2ccccc2)co1; 1.350
- ethyl: CCc1nc(Cc2ccccc2)co1; 1.350
- cyclopropyl: c1ccc(Cc2coc(C3CC3)n2)cc1; 1.350
- H: c1ccc(Cc2cocn2)cc1; 1.351
- methylsulfonyl: CS(=O)(=O)c1nc(Cc2ccccc2)co1; 1.352
- phenyl: c1ccc(Cc2coc(-c3ccccc3)n2)cc1; 1.352
- vinyl: C=Cc1nc(Cc2ccccc2)co1; 1.352
- trifluoromethyl: FC(F)(F)c1nc(Cc2ccccc2)co1; 1.353
- ethynyl: C#Cc1nc(Cc2ccccc2)co1; 1.353
- carbamoyl: NC(=O)c1nc(Cc2ccccc2)co1; 1.355
- cyano: N#Cc1nc(Cc2ccccc2)co1; 1.355
- carboxy: O=C(O)c1nc(Cc2ccccc2)co1; 1.355
- acetyl: CC(=O)c1nc(Cc2ccccc2)co1; 1.356
- methoxycarbonyl: COC(=O)c1nc(Cc2ccccc2)co1; 1.356
- nitro: O=[N+]([O-])c1nc(Cc2ccccc2)co1; 1.356
- formyl: O=Cc1nc(Cc2ccccc2)co1; 1.357

Length of the N:O bond:

substituent: molecule; length of the N:O bond (Å)
- 2-furyl: O=C(O)Cc1cc(-c2ccco2)no1; 1.389
- propynyl: CC#Cc1cc(CC(=O)O)on1; 1.389
- 4-chlorophenyl: O=C(O)Cc1cc(-c2ccc(Cl)cc2)no1; 1.390
- chloromethyl: O=C(O)Cc1cc(CCl)no1; 1.390
- H: O=C(O)Cc1ccno1; 1.391
- aminomethyl: NCc1cc(CC(=O)O)on1; 1.395